# Proton affinities (calculated, isolated molecules, 298.15 K, machine-learned potential, ±0.02 eV)

## CC(=S)OCOC(F)(F)F

ion formed: atom; proton affinity (eV)
CC(=[SH+])OCOC(F)(F)F: S; 8.536
CC(=S)[OH+]COC(F)(F)F: O; 7.434

## CC(CO)CCC=O

CC(C[OH2+])CCC=O: O; 9.142
CC(CO)CCC=[OH+]: O; 9.099

## O=C(O)CNc1cccc(-c2ccccc2)c1

O=C(O)C[NH2+]c1cccc(-c2ccccc2)c1: N; 9.451

## COCOC(=O)NCC(=O)O

COCOC(=[OH+])NCC(=O)O: O; 9.226
C[OH+]COC(=O)NCC(=O)O: O; 8.845

## COC(=O)c1cccc(OCC=O)c1

COC(=[OH+])c1cccc(OCC=O)c1: O; 8.833
COC(=O)c1cccc(OCC=[OH+])c1: O; 8.298
COC(=O)c1cccc([OH+]CC=O)c1: O; 8.273
C[OH+]C(=O)c1cccc(OCC=O)c1: O; 8.028